Enthalpies of isomers of C5H10OSi (calculated, isolated molecules, 298.15 K, ±0.3 kcal/mol)

isomer: relative enthalpy (kcal/mol)
C=CC[C@@H]1O[C@H]1[SiH3]: 3.2
C=C(C)[C@@H]1O[C@H]1[SiH3]: 0.0